Vibrations, calculated (gas phase, harmonic)

COCOCBr, C3H7BrO2

Frequencies (harmonic, cm-1): 44, 90, 146, 179, 270, 381, 452, 608, 616, 935, 960, 978, 1085, 1156, 1186, 1194, 1247, 1292, 1320, 1344, 1435, 1478, 1500, 1502, 1518, 1523, 3023, 3054, 3094, 3107, 3123, 3158, 3204
Zero-point energy: 276.4 kJ/mol
Entropy at 298.15 K (vibrations below 60 cm^-1 counted as 60): 366.5 J/(mol K)
Rotational constants (GHz): 7.602, 0.888, 0.871

COCOCC(=O)OC, C5H10O4

Frequencies (harmonic, cm-1): 37, 58, 81, 133, 147, 161, 174, 253, 272, 356, 424, 484, 575, 622, 713, 908, 953, 968, 1030, 1049, 1111, 1170, 1186, 1187, 1193, 1219, 1251, 1254, 1304, 1343, 1407, 1436, 1474, 1480, 1485, 1497, 1499, 1509, 1520, 1529, 1815, 3018, 3049, 3053, 3068, 3091, 3121, 3128, 3150, 3152, 3184
Zero-point energy: 414.4 kJ/mol
Entropy at 298.15 K (vibrations below 60 cm^-1 counted as 60): 424.7 J/(mol K)
Rotational constants (GHz): 4.525, 0.724, 0.697

COCOCC1CC1, C6H12O2

Frequencies (harmonic, cm-1): 36, 56, 109, 135, 176, 240, 293, 365, 423, 465, 632, 781, 822, 853, 927, 938, 957, 1010, 1038, 1054, 1077, 1104, 1136, 1155, 1186, 1188, 1202, 1210, 1226, 1251, 1292, 1336, 1380, 1432, 1456, 1475, 1479, 1498, 1514, 1519, 1521, 1527, 2992, 3013, 3022, 3044, 3081, 3086, 3145, 3149, 3150, 3177, 3232, 3245
Zero-point energy: 465.4 kJ/mol
Entropy at 298.15 K (vibrations below 60 cm^-1 counted as 60): 395.9 J/(mol K)
Rotational constants (GHz): 4.474, 0.995, 0.915